Computed electron affinities of radicals (gas phase, 298.15 K, machine-learned potential, ±2 kJ/mol)

radical                     anion                        electron affinity (kJ/mol)
C[Si](C)(C)C(Cl)CC([NH])=O  C[Si](C)(C)C(Cl)CC([NH-])=O  314.3